Calculated isomers (gas phase, 298.15 K)

C3H4FNO2 (±1.4 kJ/mol):

| isomer | ΔH relative to the lowest isomer listed (kJ/mol) |
| --- | --- |
| N=C(F)CC(=O)O | 0 |
| O=C(O)C/N=C\F | 47 |
| O=C(O)/C=N/CF | 62 |
| O=C1N[C@H](O)[C@@H]1F | 99 |
| CC(=O)O/N=C\F | 199 |
| O=C/C(CF)=N/O | 256 |
| O=CC[C@H](F)N=O | 311 |

C11H13BO3 (±1 kJ/mol):

| isomer | ΔH relative to the lowest isomer listed (kJ/mol) |
| --- | --- |
| O=C[C@H](/C=C\B(O)O)Cc1ccccc1 | 0 |
| O=C[C@H](/C=C/B(O)O)Cc1ccccc1 | 5 |

C7H18N2OSSi (±2 kJ/mol):

| isomer | ΔH relative to the lowest isomer listed (kJ/mol) |
| --- | --- |
| C[Si](C)(C)[C@]1(NO)CCNCS1 | 0 |
| C[Si](C)(C)CSC1(NO)CNC1 | 84 |

C11H17N5O2 (±3 kJ/mol):

| isomer | ΔH relative to the lowest isomer listed (kJ/mol) |
| --- | --- |
| CC(=O)Nc1ncnnc1[C@H](O)[C@@H]1CCCCN1 | 0 |
| CN(c1ncn[nH]1)[C@]1(C#N)CCC[C@@](C)(O)CO1 | 60 |
| CN[C@H](C)[C@H]1CCN(C(=O)Oc2cncnn2)C1 | 70 |
| CO/C(=C\N(N)C(C)C)c1nccc(/C=N\O)n1 | 299 |